Enthalpies of isomers of C11H11N3OS (computed, isolated molecules, 298.15 K, ±3 kJ/mol):

{"isomer": "N#C[C@@]1(S)CC[C@H]1CC(=O)c1ncccn1", "relative_enthalpy_kj_per_mol": 87}
{"isomer": "C[S@@](=O)C[C@](N)(C#N)c1ccc(C#N)cc1", "relative_enthalpy_kj_per_mol": 79}
{"isomer": "N[C@@H](CC(=O)c1ccccc1)c1csnn1", "relative_enthalpy_kj_per_mol": 39}
{"isomer": "O=C(NNc1ccsc1)Nc1ccccc1", "relative_enthalpy_kj_per_mol": 0}